## Vibrations, calculated (isolated molecules, harmonic)

### OB(O)/C=C(\O)CB(O)O, C3H8B2O5

Vibrational wavenumbers, cm⁻¹: 37, 52, 74, 96, 187, 202, 283, 365, 379, 436, 468, 479, 490, 537, 592, 596, 645, 660, 692, 754, 793, 823, 842, 888, 944, 1009, 1032, 1036, 1070, 1139, 1158, 1221, 1319, 1357, 1371, 1439, 1450, 1457, 1474, 1666, 3058, 3122, 3158, 3644, 3796, 3855, 3863, 3898
Zero-point energy: 85.6 kcal/mol
Entropy at 298.15 K (vibrations below 60 cm^-1 counted as 60): 430.0 J/(mol K)
Rotational constants (GHz): 2.809, 0.612, 0.563

### OB(O)/C=C(/O)CCCl, C4H8BClO3

Vibrational wavenumbers, cm⁻¹: 61, 77, 105, 150, 162, 231, 334, 363, 366, 467, 484, 540, 572, 635, 658, 677, 686, 775, 847, 886, 945, 978, 1038, 1060, 1066, 1146, 1197, 1224, 1246, 1322, 1358, 1381, 1409, 1456, 1486, 1494, 1704, 3047, 3105, 3118, 3132, 3172, 3799, 3820, 3858
Zero-point energy: 82.4 kcal/mol
Entropy at 298.15 K (vibrations below 60 cm^-1 counted as 60): 412.0 J/(mol K)
Rotational constants (GHz): 1.713, 0.948, 0.683

### OB(O)/C=C(\O)CCCl, C4H8BClO3

Vibrational wavenumbers, cm⁻¹: 35, 56, 92, 143, 175, 256, 340, 365, 377, 475, 492, 539, 568, 650, 669, 695, 727, 805, 847, 866, 949, 980, 1008, 1037, 1061, 1155, 1175, 1237, 1310, 1335, 1364, 1371, 1447, 1461, 1471, 1492, 1691, 3040, 3104, 3124, 3170, 3175, 3657, 3863, 3899
Zero-point energy: 82.6 kcal/mol
Entropy at 298.15 K (vibrations below 60 cm^-1 counted as 60): 414.1 J/(mol K)
Rotational constants (GHz): 2.423, 0.647, 0.591

### OB(O)/C=C(/O)Cc1ccc(F)cc1, C9H10BFO3

Vibrational wavenumbers, cm⁻¹: 23, 36, 54, 77, 155, 158, 179, 262, 328, 368, 374, 421, 425, 438, 483, 489, 497, 524, 557, 565, 636, 645, 666, 719, 793, 821, 832, 835, 855, 874, 928, 956, 965, 984, 1016, 1037, 1047, 1109, 1156, 1178, 1214, 1227, 1239, 1262, 1319, 1332, 1344, 1368, 1408, 1451, 1464, 1490, 1552, 1645, 1658, 1688, 3066, 3089, 3164, 3189, 3190, 3214, 3214, 3815, 3850, 3901
Zero-point energy: 115.5 kcal/mol
Entropy at 298.15 K (vibrations below 60 cm^-1 counted as 60): 476.2 J/(mol K)
Rotational constants (GHz): 1.261, 0.349, 0.298

### OB(O)C/C(O)=C/Cl, C3H6BClO3

Vibrational wavenumbers, cm⁻¹: 54, 64, 146, 228, 258, 316, 342, 439, 486, 515, 572, 611, 678, 697, 721, 791, 839, 882, 922, 1037, 1099, 1159, 1168, 1239, 1303, 1381, 1387, 1446, 1458, 1717, 3023, 3119, 3264, 3736, 3801, 3850
Zero-point energy: 64.0 kcal/mol
Entropy at 298.15 K (vibrations below 60 cm^-1 counted as 60): 387.9 J/(mol K)
Rotational constants (GHz): 4.362, 0.737, 0.681

### OB(O)C/C(O)=C/S, C3H7BO3S

Vibrational wavenumbers, cm⁻¹: 53, 65, 144, 212, 258, 260, 319, 344, 440, 487, 550, 614, 648, 689, 708, 756, 794, 837, 884, 925, 942, 1038, 1100, 1154, 1167, 1237, 1311, 1380, 1389, 1447, 1457, 1689, 2665, 3024, 3123, 3222, 3636, 3795, 3851
Zero-point energy: 69.5 kcal/mol
Entropy at 298.15 K (vibrations below 60 cm^-1 counted as 60): 394.3 J/(mol K)
Rotational constants (GHz): 4.235, 0.749, 0.694